Conformers of C[S@](=O)[C@@H]1O[C@H]1N (computed, isolated molecules, atoms numbered as in the SMILES, hydrogens last, ±0.4 kJ/mol):

{"conformer": "1", "shape": "C1-S2-C4-O5 -67°; O5-C6-N7-H13 -82°", "delta_e_kj_per_mol": 0.00}
{"conformer": "2", "shape": "C1-S2-C4-O5 -69°; O5-C6-N7-H13 -173°", "delta_e_kj_per_mol": 9.39}
{"conformer": "3", "shape": "C1-S2-C4-O5 -69°; O5-C6-N7-H13 112°", "delta_e_kj_per_mol": 9.91}

14
C[S@](=O)[C@@H]1O[C@H]1N conformer 1, 0.00 kJ/mol
C 0.7672 -0.8446 -2.0926
S 0.2339 0.7310 -1.4188
O 1.3961 1.6465 -1.4670
C 0.1444 0.1228 0.2741
O -0.8750 -0.8400 0.5080
C -0.9799 0.4845 1.1186
N -0.8442 0.6268 2.5046
H 0.8718 -0.7141 -3.1663
H 1.7282 -1.0988 -1.6490
H 0.0124 -1.5960 -1.8688
H 1.1285 -0.0685 0.6985
H -1.7791 1.0730 0.6879
H -1.7038 0.4213 2.9917
H -0.1006 0.0561 2.8789

14
C[S@](=O)[C@@H]1O[C@H]1N conformer 2, 9.39 kJ/mol
C 1.5913 -1.5975 0.8439
S -0.0980 -1.0721 1.1458
O -0.9846 -2.2032 0.7861
C -0.1506 0.0542 -0.2535
O 0.6676 1.2157 -0.1261
C -0.7523 1.3803 -0.1132
N -1.2905 2.1326 -1.1786
H 2.2401 -0.7237 0.8766
H 1.6288 -2.0866 -0.1280
H 1.8566 -2.2996 1.6296
H -0.1397 -0.4610 -1.2120
H -1.1537 1.6578 0.8545
H -2.2757 2.3045 -1.0477
H -1.1394 1.6984 -2.0774

14
C[S@](=O)[C@@H]1O[C@H]1N conformer 3, 9.91 kJ/mol
C 0.7723 -1.9545 -1.1950
S 0.2526 -1.4686 0.4520
O -1.0079 -2.1878 0.7495
C -0.2315 0.1915 -0.0477
O 0.8281 1.0485 -0.4212
C 0.0951 1.3270 0.8013
N -0.7243 2.4688 0.8043
H -0.0920 -1.9110 -1.8554
H 1.5595 -1.2794 -1.5256
H 1.1453 -2.9728 -1.1291
H -1.1253 0.1975 -0.6687
H 0.7109 1.1473 1.6742
H -1.7078 2.2586 0.8455
H -0.4751 3.1349 1.5158